# Calculated proton affinities (isolated molecules, 298.15 K, ±0.019 eV)

## FC(F)c1c[nH]cn1

ion formed,atom,proton affinity (eV)
FC(F)c1c[nH]c[nH+]1,N,9.453

## O=C(S)C=CCO

ion formed,atom,proton affinity (eV)
OCC=CC(=[OH+])S,O,8.708

## CN=CC(C)=O

ion formed,atom,proton affinity (eV)
C[NH+]=CC(C)=O,N,9.279
CN=CC(C)=[OH+],O,8.678